Computed bond dissociation enthalpy by substituent (isolated molecules, 298.15 K, machine-learned potential, ±0.5 kcal/mol)

substituent: molecule | product | bond dissociation enthalpy (kcal/mol)
tert-butyl: CC(C)(C)COO | CC(C)(C)C[O] + [OH] | 42.7
carbamoyl: NC(=O)COO | NC(=O)C[O] + [OH] | 43.5
hydroxy: OCOO | [O]CO + [OH] | 43.5
chloro: OOCCl | [OH] + [O]CCl | 43.9
ethyl: CCCOO | CCC[O] + [OH] | 44.0
H: COO (methyl hydroperoxide) | C[O] + [OH] | 44.1
trifluoromethoxy: OOCOC(F)(F)F | [OH] + [O]COC(F)(F)F | 44.1
phenyl: OOCc1ccccc1 | [OH] + [O]Cc1ccccc1 | 44.7
4-methylphenyl: Cc1ccc(COO)cc1 | Cc1ccc(C[O])cc1 + [OH] | 44.8
propynyl: CC#CCOO | CC#CC[O] + [OH] | 45.3
2-oxopropyl: CC(=O)CCOO | CC(=O)CC[O] + [OH] | 45.5
nitro: O=[N+]([O-])COO | [O]C[N+](=O)[O-] + [OH] | 46.4

isopropenyl: C=C(C)CC=C=CC(C)=O | [CH2]C(=C)C + [CH]=C=CC(C)=O | 65.2
4-aminophenyl: CC(=O)C=C=CCc1ccc(N)cc1 | [CH]=C=CC(C)=O + [CH2]c1ccc(N)cc1 | 65.7
methylthio: CSCC=C=CC(C)=O | [CH2]SC + [CH]=C=CC(C)=O | 70.8
ethyl: CCCC=C=CC(C)=O | [CH2]CC + [CH]=C=CC(C)=O | 78.0
fluoro: CC(=O)C=C=CCF | [CH]=C=CC(C)=O + [CH2]F | 78.4
H: CC=C=CC(C)=O | [CH3] + [CH]=C=CC(C)=O | 78.4
carboxymethyl: CC(=O)C=C=CCCC(=O)O | [CH]=C=CC(C)=O + [CH2]CC(=O)O | 79.4
trifluoromethyl: CC(=O)C=C=CCC(F)(F)F | [CH]=C=CC(C)=O + [CH2]C(F)(F)F | 80.1

trimethylsilyl: C[Si](C)(C)COCCCl | C[Si](C)(C)C[O] + [CH2]CCl | 75.7
dimethylphosphino: CP(C)COCCCl | CP(C)C[O] + [CH2]CCl | 77.2
H: COCCCl | C[O] + [CH2]CCl | 84.8
allyl: C=CCCOCCCl | C=CCC[O] + [CH2]CCl | 85.1
hydroxymethyl: OCCOCCCl | [O]CCO + [CH2]CCl | 85.3
cyano: N#CCOCCCl | N#CC[O] + [CH2]CCl | 86.9